Bond dissociation enthalpies (calculated, gas phase, 298.15 K, machine-learned potential, ±3 kJ/mol)

COP(=O)(OC)OCc1ccc(F)cc1:

bond,radicals formed,bond dissociation enthalpy (kJ/mol)
C-O,[CH3] + COP([O])(=O)OCc1ccc(F)cc1,380.9
O-P,C[O] + CO[P](=O)OCc1ccc(F)cc1,473.3
O-P,CO[P](=O)OC + [O]Cc1ccc(F)cc1,477.0
C-O,COP([O])(=O)OC + [CH2]c1ccc(F)cc1,335.6
C-C,[CH2]OP(=O)(OC)OC + Fc1cc[c]cc1,436.5
C-F,COP(=O)(OC)OCc1cc[c]cc1 + [F],530.6
C-H,[CH2]OP(=O)(OC)OCc1ccc(F)cc1 + [H],419.1
C-H,COP(=O)(OC)O[CH]c1ccc(F)cc1 + [H],366.1
C-H,COP(=O)(OC)OCc1[c]cc(F)cc1 + [H],474.4
C-H,COP(=O)(OC)OCc1c[c]c(F)cc1 + [H],482.5

COP(=O)(OC)OCc1ccc(N)cc1:

bond,radicals formed,bond dissociation enthalpy (kJ/mol)
C-O,[CH3] + COP([O])(=O)OCc1ccc(N)cc1,380.0
O-P,C[O] + CO[P](=O)OCc1ccc(N)cc1,472.5
O-P,CO[P](=O)OC + Nc1ccc(C[O])cc1,478.1
C-O,COP([O])(=O)OC + [CH2]c1ccc(N)cc1,333.9
C-C,[CH2]OP(=O)(OC)OC + Nc1cc[c]cc1,439.1
C-N,COP(=O)(OC)OCc1cc[c]cc1 + [NH2],438.7
C-H,[CH2]OP(=O)(OC)OCc1ccc(N)cc1 + [H],418.6
C-H,COP(=O)(OC)O[CH]c1ccc(N)cc1 + [H],366.5
C-H,COP(=O)(OC)OCc1[c]cc(N)cc1 + [H],472.0
C-H,COP(=O)(OC)OCc1c[c]c(N)cc1 + [H],474.0
N-H,COP(=O)(OC)OCc1ccc([NH])cc1 + [H],382.4

COP(=O)(OC)OCc1ccc([N+](=O)[O-])cc1:

bond,radicals formed,bond dissociation enthalpy (kJ/mol)
C-O,[CH3] + COP([O])(=O)OCc1ccc([N+](=O)[O-])cc1,383.9
O-P,C[O] + CO[P](=O)OCc1ccc([N+](=O)[O-])cc1,473.9
O-P,CO[P](=O)OC + [O]Cc1ccc([N+](=O)[O-])cc1,474.5
C-O,COP([O])(=O)OC + [CH2]c1ccc([N+](=O)[O-])cc1,328.9
C-C,[CH2]OP(=O)(OC)OC + O=[N+]([O-])c1cc[c]cc1,433.8
C-H,[CH2]OP(=O)(OC)OCc1ccc([N+](=O)[O-])cc1 + [H],418.3
C-H,COP(=O)(OC)O[CH]c1ccc([N+](=O)[O-])cc1 + [H],361.0
C-H,COP(=O)(OC)OCc1[c]cc([N+](=O)[O-])cc1 + [H],476.1
C-H,COP(=O)(OC)OCc1c[c]c([N+](=O)[O-])cc1 + [H],483.7
C-N,COP(=O)(OC)OCc1cc[c]cc1 + O=[N+][O-],307.3